# Computed bond dissociation enthalpies (isolated molecules, 298.15 K, ±1.7 kJ/mol)

## NCC=O

bond  radicals formed                   bond dissociation enthalpy (kJ/mol)
C-H   N[CH]C=O + hydrogen atom ([H])    313
C-C   [CH2]N + formyl radical ([CH]=O)  322
C-N   amino radical ([NH2]) + [CH2]C=O  332
C-H   NC[C]=O + hydrogen atom ([H])     372
N-H   [NH]CC=O + hydrogen atom ([H])    422

## CSc1cncs1

bond  radicals formed                      bond dissociation enthalpy (kJ/mol)
C-S   methyl radical ([CH3]) + [S]c1cncs1  265
C-S   C[S] + [c]1cncs1                     383
C-H   [CH2]Sc1cncs1 + hydrogen atom ([H])  397
C-H   CSc1cn[c]s1 + hydrogen atom ([H])    461
C-H   CSc1[c]ncs1 + hydrogen atom ([H])    481